# Conformers (calculated, isolated molecules, atoms numbered as in the SMILES, hydrogens last, from a machine-learned potential, ±0.4 kJ/mol)

## COC(=O)C1(C(=O)N[C@H]2C[C@@H]3CCCC[C@H]3CN2)CC1

conformer: shape | energy above the lowest (kJ/mol)
1: C1-O2-C3-O4 0°; O2-C3-C5-C6 179°; C3-C5-C6-O7 -180°; C5-C6-N8-C9 176°; C6-N8-C9-C10 73°; N8 on C9 axial; C12 on C11 equatorial; C15 on C16 equatorial; C10 on C11 equatorial; C17 on C16 equatorial; hydrogen bond N8-H···O4 1.91 Å | 0.00
2: C1-O2-C3-O4 0°; O2-C3-C5-C6 -11°; C3-C5-C6-O7 176°; C5-C6-N8-C9 -179°; C6-N8-C9-C10 168° | 25.45
3: C1-O2-C3-O4 0°; O2-C3-C5-C6 17°; C3-C5-C6-O7 -129°; C5-C6-N8-C9 -6°; C6-N8-C9-C10 52°; N8 on C9 axial; C12 on C11 equatorial; C15 on C16 equatorial; C10 on C11 equatorial; C17 on C16 equatorial | 33.94
4: C1-O2-C3-O4 -1°; O2-C3-C5-C6 10°; C3-C5-C6-O7 -109°; C5-C6-N8-C9 177°; C6-N8-C9-C10 63° | 44.87

## COC(=O)C1(C(=O)N[C@H]2C[C@@H]3CCCC[C@@H]3CN2)CC1

1: C1-O2-C3-O4 0°; O2-C3-C5-C6 -179°; C3-C5-C6-O7 -178°; C5-C6-N8-C9 -180°; C6-N8-C9-C10 81°; N8 on C9 axial; C12 on C11 equatorial; C15 on C16 axial; C10 on C11 axial; C17 on C16 equatorial; hydrogen bond N8-H···O4 1.89 Å | 0.00
2: C1-O2-C3-O4 0°; O2-C3-C5-C6 -179°; C3-C5-C6-O7 -179°; C5-C6-N8-C9 -176°; C6-N8-C9-C10 88°; N8 on C9 equatorial; C12 on C11 axial; C15 on C16 equatorial; C10 on C11 equatorial; C17 on C16 axial; hydrogen bond N8-H···O4 1.92 Å | 1.97
3: C1-O2-C3-O4 0°; O2-C3-C5-C6 -6°; C3-C5-C6-O7 176°; C5-C6-N8-C9 177°; C6-N8-C9-C10 171°; N8 on C9 equatorial; C12 on C11 axial; C15 on C16 equatorial; C10 on C11 equatorial; C17 on C16 axial | 7.06
4: C1-O2-C3-O4 0°; O2-C3-C5-C6 14°; C3-C5-C6-O7 -122°; C5-C6-N8-C9 -2°; C6-N8-C9-C10 125°; N8 on C9 equatorial; C12 on C11 axial; C15 on C16 equatorial; C10 on C11 equatorial; C17 on C16 axial | 22.40
5: C1-O2-C3-O4 1°; O2-C3-C5-C6 9°; C3-C5-C6-O7 -176°; C5-C6-N8-C9 -178°; C6-N8-C9-C10 84° | 32.33

## C=C/C=C(\Oc1ccccc1)C(C)=O

1: C1-C2-C3-C4 -179°; C3-C4-O5-C6 -110°; C4-O5-C6-C7 -165°; C3-C4-C12-C13 -167° | 0.00
2: C1-C2-C3-C4 180°; C3-C4-O5-C6 122°; C4-O5-C6-C7 155°; C3-C4-C12-C13 -7° | 5.49
3: C1-C2-C3-C4 3°; C3-C4-O5-C6 -107°; C4-O5-C6-C7 -166°; C3-C4-C12-C13 -168° | 12.24

## C#Cc1cnnc(Oc2cc3cnccc3nn2)c1

1: N6-C7-O8-C9 -24°; C7-O8-C9-C10 121° | 0.00
2: N6-C7-O8-C9 -31°; C7-O8-C9-C10 127° | 0.10

## O=C(O)[C@H](CO)CCCO

1: O1-C2-O3-H11 1°; O1-C2-C4-C5 24°; C2-C4-C5-O6 -68°; C4-C5-O6-H15 62°; C2-C4-C7-C8 -179°; hydrogen bond O6-H···O1 2.13 Å | 0.00
2: O1-C2-O3-H11 180°; O1-C2-C4-C5 -145°; C2-C4-C5-O6 -63°; C4-C5-O6-H15 173°; C2-C4-C7-C8 -51°; hydrogen bond O3-H···O6 1.78 Å; hydrogen bond O10-H···O1 2.00 Å | 2.63
3: O1-C2-O3-H11 177°; O1-C2-C4-C5 4°; C2-C4-C5-O6 -63°; C4-C5-O6-H15 65°; C2-C4-C7-C8 -132°; hydrogen bond O3-H···O10 1.85 Å; hydrogen bond O6-H···O1 2.12 Å | 4.21
4: O1-C2-O3-H11 -1°; O1-C2-C4-C5 -23°; C2-C4-C5-O6 66°; C4-C5-O6-H15 -63°; C2-C4-C7-C8 78°; hydrogen bond O6-H···O1 2.09 Å | 5.08
5: O1-C2-O3-H11 0°; O1-C2-C4-C5 8°; C2-C4-C5-O6 58°; C4-C5-O6-H15 -69°; C2-C4-C7-C8 -180°; hydrogen bond O6-H···O1 2.16 Å | 7.08

## C#CCNC(=O)OCNC(C)=O

1: C2-C3-N4-C5 -168°; C3-N4-C5-O6 5°; N4-C5-O7-C8 -178°; C5-O7-C8-N9 -69°; O7-C8-N9-C10 -92° | 0.00
2: C2-C3-N4-C5 178°; C3-N4-C5-O6 176°; N4-C5-O7-C8 -178°; C5-O7-C8-N9 -68°; O7-C8-N9-C10 -88° | 4.51
3: C2-C3-N4-C5 -95°; C3-N4-C5-O6 -14°; N4-C5-O7-C8 180°; C5-O7-C8-N9 -174°; O7-C8-N9-C10 -86° | 13.79
4: C2-C3-N4-C5 169°; C3-N4-C5-O6 -9°; N4-C5-O7-C8 -179°; C5-O7-C8-N9 -178°; O7-C8-N9-C10 -86° | 13.97
5: C2-C3-N4-C5 -94°; C3-N4-C5-O6 -14°; N4-C5-O7-C8 177°; C5-O7-C8-N9 180°; O7-C8-N9-C10 75° | 16.49